Relaxed molecules: calculated positions (Å); atoms in the order of the SMILES, hydrogens last

{"atoms": ["O", "C", "C", "Cl", "C", "O", "C", "C", "C", "C", "H", "H", "H", "H", "H", "H", "H", "H", "H", "H", "H", "H", "H"],
 "positions": [[1.2, 0.927, -1.808], [1.089, 0.992, -0.397], [2.326, 1.604, 0.227], [2.567, 3.265, -0.398], [0.904, -0.443, 0.084], [2.03, -1.225, -0.28], [-0.386, -1.069, -0.433], [-1.63, -0.36, 0.032], [-2.878, -1.152, 0.292], [-2.102, -0.573, 1.445], [1.478, 1.794, -2.12], [0.218, 1.587, -0.107], [3.213, 1.034, -0.024], [2.221, 1.683, 1.306], [0.884, -0.438, 1.176], [2.126, -1.132, -1.234], [-0.349, -1.095, -1.524], [-0.403, -2.103, -0.082], [-1.787, 0.629, -0.376], [-2.827, -2.221, 0.141], [-3.826, -0.701, 0.046], [-2.532, 0.26, 1.978], [-1.534, -1.261, 2.055]]}

SMILES: O[C@H](CCl)[C@H](O)CC1CC1


{"atoms": ["C", "S", "O", "C", "C", "O", "C", "N", "O", "O", "H", "H", "H", "H", "H", "H", "H"],
 "positions": [[1.432, -0.724, -1.622], [2.172, -0.08, -0.119], [1.999, -1.117, 0.919], [0.927, 1.222, 0.235], [-0.464, 0.706, 0.223], [-1.141, 0.997, -0.882], [-0.931, -0.043, 1.248], [-2.238, -0.598, 1.234], [-2.97, -0.386, 0.243], [-2.593, -1.26, 2.191], [2.103, -1.503, -1.976], [1.348, 0.07, -2.361], [0.458, -1.149, -1.388], [1.218, 1.581, 1.219], [1.047, 2.015, -0.501], [-2.022, 0.567, -0.774], [-0.346, -0.296, 2.113]]}

SMILES: C[S@](=O)C/C(O)=C/[N+](=O)[O-]


{"atoms": ["C", "C", "C", "C", "N", "C", "C", "C", "C", "C", "H", "H", "H", "H", "H", "H", "H", "H", "H", "H", "H", "H", "H"],
 "positions": [[2.986, 1.109, 1.377], [1.975, 0.592, 0.662], [1.702, 0.995, -0.706], [0.831, 0.521, -1.626], [0.013, -0.594, -1.651], [-1.219, -0.462, -2.406], [-0.087, -1.47, -0.505], [-0.941, -0.955, 0.577], [-1.649, -0.493, 1.438], [-2.493, 0.069, 2.488], [3.665, 1.835, 0.947], [3.152, 0.816, 2.403], [1.318, -0.113, 1.15], [2.294, 1.832, -1.057], [0.784, 1.06, -2.566], [-1.021, 0.079, -3.327], [-1.592, -1.453, -2.66], [-1.995, 0.069, -1.844], [0.916, -1.67, -0.133], [-0.496, -2.42, -0.854], [-3.516, 0.192, 2.136], [-2.118, 1.042, 2.799], [-2.508, -0.584, 3.357]]}

SMILES: C=C/C=C\N(C)CC#CC


{"atoms": ["C", "C", "C", "C", "C", "C", "S", "C", "O", "O", "H", "H", "H", "H", "H", "H", "H", "H", "H", "H", "H", "H"],
 "positions": [[-0.405, 2.743, -3.147], [0.63, 2.382, -2.083], [0.373, 1.035, -1.495], [0.114, 0.799, -0.201], [-0.143, -0.534, 0.304], [-0.412, -0.81, 1.586], [-0.779, -2.447, 2.08], [0.609, -2.897, 3.076], [-0.775, -3.287, 0.917], [-1.927, -2.4, 2.938], [-0.179, 3.707, -3.599], [-0.422, 1.996, -3.94], [-1.402, 2.792, -2.714], [0.635, 3.132, -1.291], [1.624, 2.388, -2.537], [0.379, 0.193, -2.182], [0.092, 1.621, 0.505], [-0.126, -1.359, -0.4], [-0.478, -0.063, 2.366], [1.502, -2.901, 2.459], [0.396, -3.895, 3.454], [0.696, -2.195, 3.9]]}

SMILES: CC/C=C/C=C/S(C)(=O)=O


{"atoms": ["C", "C", "C", "C", "N", "C", "C", "O", "C", "C", "C", "C", "C", "O", "H", "H", "H", "H", "H", "H", "H", "H", "H", "H", "H", "H", "H"],
 "positions": [[2.885, -1.032, -1.298], [1.462, -0.725, -1.389], [0.287, -0.458, -1.445], [-1.141, -0.12, -1.453], [-1.889, -0.791, -0.402], [-2.057, -2.223, -0.575], [-2.037, -0.28, 0.856], [-2.438, -0.957, 1.788], [-1.697, 1.189, 1.073], [-0.225, 1.401, 1.163], [0.736, 0.883, 1.968], [1.975, 1.455, 1.536], [1.67, 2.274, 0.501], [0.332, 2.257, 0.259], [3.475, -0.239, -1.755], [3.185, -1.119, -0.256], [3.116, -1.967, -1.804], [-1.256, 0.957, -1.362], [-1.583, -0.409, -2.408], [-2.752, -2.586, 0.174], [-1.105, -2.746, -0.464], [-2.45, -2.414, -1.573], [-2.101, 1.824, 0.287], [-2.18, 1.459, 2.01], [0.575, 0.176, 2.764], [2.956, 1.283, 1.943], [2.255, 2.91, -0.136]]}

SMILES: CC#CCN(C)C(=O)Cc1ccco1


{"atoms": ["C", "C", "C", "S", "C", "C", "N", "C", "C", "O", "S", "C", "O", "H", "H", "H", "H", "H", "H", "H", "H", "H", "H", "H", "H", "H"],
 "positions": [[-2.74, -1.146, 1.959], [-1.699, -0.668, 1.281], [-1.704, 0.675, 0.634], [-1.56, 0.626, -1.189], [-1.155, -1.035, -1.585], [0.1, -1.517, -1.589], [1.206, -0.847, -1.136], [2.464, -1.418, -1.178], [3.523, -0.59, -0.501], [2.674, -2.491, -1.703], [-0.354, 1.662, 1.404], [-0.639, 3.195, 0.527], [0.941, 1.132, 0.886], [-2.699, -2.12, 2.426], [-3.658, -0.583, 2.057], [-0.79, -1.247, 1.181], [-2.619, 1.216, 0.88], [-1.963, -1.665, -1.921], [0.306, -2.516, -1.946], [1.083, 0.017, -0.614], [4.497, -1.009, -0.727], [3.47, 0.447, -0.827], [3.356, -0.6, 0.575], [-0.535, 3.012, -0.541], [0.126, 3.887, 0.87], [-1.627, 3.578, 0.775]]}

SMILES: C=C[C@H](S/C=C\NC(C)=O)[S@](C)=O


{"atoms": ["C", "O", "C", "N", "C", "O", "C", "N", "O", "O", "H", "H", "H", "H", "H", "H", "H", "H"],
 "positions": [[-2.216, -0.098, 1.483], [-2.354, 0.618, 0.268], [-1.586, 0.082, -0.769], [-0.165, 0.3, -0.599], [0.657, -0.665, -0.136], [0.314, -1.79, 0.17], [2.129, -0.291, 0.043], [2.626, 0.708, -0.942], [3.408, 0.327, -1.79], [2.199, 1.855, -0.836], [-2.915, 0.341, 2.186], [-2.448, -1.156, 1.34], [-1.204, -0.016, 1.882], [-1.733, -0.994, -0.858], [-1.908, 0.59, -1.673], [0.207, 1.228, -0.72], [2.268, 0.15, 1.027], [2.722, -1.188, -0.076]]}

SMILES: COCNC(=O)C[N+](=O)[O-]


{"atoms": ["C", "C", "C", "C", "O", "C", "C", "C", "C", "C", "H", "H", "H", "H", "H", "H", "H", "H", "H", "H", "H", "H", "H", "H"],
 "positions": [[2.428, -3.213, 1.017], [2.14, -2.434, -0.034], [1.148, -1.377, -0.018], [0.916, -0.637, -1.112], [0.055, 0.392, -1.273], [-0.729, 0.792, -0.143], [-1.857, -0.169, 0.084], [-2.174, -0.675, 1.273], [-1.24, 2.187, -0.464], [-0.117, 3.2, -0.623], [1.918, -3.087, 1.963], [3.177, -3.989, 0.952], [2.672, -2.588, -0.967], [0.594, -1.222, 0.897], [1.458, -0.82, -2.032], [-0.083, 0.834, 0.74], [-2.447, -0.409, -0.793], [-3.027, -1.325, 1.4], [-1.588, -0.448, 2.155], [-1.834, 2.129, -1.379], [-1.914, 2.485, 0.34], [-0.516, 4.19, -0.838], [0.547, 2.916, -1.436], [0.475, 3.269, 0.29]]}

SMILES: C=C/C=C/O[C@H](C=C)CC